# Enthalpies of isomers (computed, gas phase, 298.15 K, from a machine-learned potential, ±0.03 eV)

## C6H15O5P

{"isomer": "CC(C)(C)[C@@H](CO)OP(=O)(O)O", "enthalpy_above_the_lowest_of_these_ev": 0.000}
{"isomer": "CC(C)(C)[C@@H](O)COP(=O)(O)O", "enthalpy_above_the_lowest_of_these_ev": 0.015}
{"isomer": "COP(=O)(OC)O[C@@H](C)CCO", "enthalpy_above_the_lowest_of_these_ev": 1.083}
{"isomer": "COP(=O)(OC)OCCCCO", "enthalpy_above_the_lowest_of_these_ev": 1.353}
{"isomer": "COCCCOP(=O)(OC)OC", "enthalpy_above_the_lowest_of_these_ev": 1.869}

## C12H13ClN2

{"isomer": "CC(C)c1cc(-c2ccc(Cl)cc2)[nH]n1", "enthalpy_above_the_lowest_of_these_ev": 0.000}
{"isomer": "C=C(C)[C@@](N)(C#N)Cc1ccc(Cl)cc1", "enthalpy_above_the_lowest_of_these_ev": 0.532}